Interaction energies of [OH-] and c1ccc2ccccc2c1, O···H (calculated, gas phase, molecules kept rigid in the shapes that they have in contact, zero with the same shapes far apart, ±0.4 kJ/mol):

| distance (Å) | interaction energy (kJ/mol) |
| --- | --- |
| 1.54 | -69 |
| 1.74 | -87 |
| 1.94 | -91 |
| 2.14 | -89 |
| 2.34 | -83 |
| 2.64 | -72 |
| 2.94 | -60 |
| 3.44 | -43 |
| 3.94 | -31 |
| 4.94 | -17 |
| 5.94 | -10 |
| 7.94 | -4 |